Computed geometry and vibrations (gas phase, Å, at the energy minimum)

c1ccc(C[C@@H]2CCCCC[C@H]3OCCCN[C@@H]23)nc1, C17H26N2O:

Harmonic vibrations (cm^-1): 24, 43, 46, 85, 99, 117, 130, 167, 207, 216, 222, 248, 277, 301, 308, 330, 353, 392, 404, 412, 434, 460, 483, 501, 516, 559, 574, 618, 638, 699, 725, 745, 760, 772, 786, 813, 857, 860, 871, 899, 903, 908, 915, 924, 959, 977, 983, 1006, 1008, 1011, 1017, 1034, 1054, 1068, 1074, 1092, 1098, 1119, 1128, 1134, 1141, 1155, 1159, 1164, 1175, 1200, 1207, 1236, 1248, 1253, 1266, 1281, 1285, 1288, 1303, 1309, 1322, 1327, 1333, 1337, 1364, 1369, 1377, 1381, 1384, 1389, 1394, 1398, 1410, 1414, 1420, 1433, 1470, 1484, 1484, 1486, 1490, 1490, 1496, 1502, 1509, 1512, 1514, 1518, 1619, 1640, 2940, 2948, 3011, 3018, 3023, 3027, 3029, 3034, 3038, 3044, 3054, 3057, 3062, 3062, 3067, 3073, 3084, 3088, 3093, 3096, 3101, 3171, 3185, 3199, 3213, 3530
Zero-point energy: 11.254 eV
Entropy at 298.15 K (vibrations below 60 cm^-1 counted as 60): 560.7 J/(mol K)
Rotational constants (GHz): 0.548, 0.213, 0.171

46
c1ccc(C[C@@H]2CCCCC[C@H]3OCCCN[C@@H]23)nc1
H 2.6306 2.6660 2.0681
H -3.5261 -1.2065 2.3659
C -1.2311 0.4301 -3.8535
H 0.8243 -2.7324 -4.2389
H -2.2943 -0.1468 -5.6312
H -0.8168 1.0236 2.1430
H -1.5757 -2.3855 2.9125
H -1.7831 1.3470 -3.7003
H -3.4942 -0.8568 0.1305
C 0.2214 -1.8377 -4.1496
H 0.1222 -1.5577 1.4409
H -1.5497 -0.9464 3.9085
C -1.5129 -0.4019 -4.9293
C 2.2905 0.8779 3.1444
C 0.6738 0.7609 0.6590
C 0.1269 0.9069 -1.7649
C 0.1399 0.5080 2.0680
C -0.2440 0.2077 -0.4427
O 0.9004 1.1576 3.0825
H -2.0202 -1.7764 0.2651
H -0.9504 -2.2434 -5.9035
H -2.7517 0.3471 2.3151
H -2.2096 0.3528 -1.2131
C 3.1228 1.0305 0.7254
C -1.7602 0.3173 -0.2175
H 4.0233 0.4232 0.6269
H 3.1835 1.8257 -0.0316
C -0.0650 -0.9819 2.3474
N 0.4991 -1.0489 -3.1112
H -2.0004 1.2798 0.2462
C 3.0815 1.6742 2.1157
H -0.3769 1.8746 -1.8138
H 0.7372 1.8529 0.5268
C -0.7713 -1.5639 -5.0837
H 2.0705 -0.3031 -0.3937
H 1.2021 1.0954 -1.7901
H 4.1038 1.8109 2.4735
C -2.4802 -0.8202 0.5330
H 2.5864 1.1850 4.1465
H 0.6826 -1.3156 3.0666
H 0.0017 -0.8520 -0.5644
C -1.4591 -1.2995 2.8789
C -2.6069 -0.7048 2.0573
N 1.9896 0.1446 0.5093
H 2.4849 -0.1925 3.0402
C -0.2192 0.0739 -2.9641

c1ccc(C[C@@H]2CCCCC[C@H]3OCCCN[C@H]23)nc1, C17H26N2O:

Harmonic vibrations (cm^-1): 26, 44, 47, 75, 86, 125, 133, 165, 193, 207, 216, 257, 293, 299, 320, 333, 357, 365, 388, 410, 425, 453, 487, 497, 518, 538, 570, 615, 640, 659, 717, 743, 760, 768, 779, 800, 836, 846, 884, 887, 903, 908, 932, 939, 953, 981, 990, 1003, 1010, 1011, 1020, 1034, 1046, 1068, 1071, 1090, 1109, 1125, 1126, 1136, 1141, 1154, 1162, 1166, 1187, 1192, 1201, 1241, 1243, 1252, 1268, 1273, 1282, 1288, 1290, 1304, 1317, 1327, 1340, 1345, 1355, 1370, 1377, 1381, 1388, 1389, 1391, 1398, 1401, 1405, 1416, 1426, 1464, 1482, 1483, 1489, 1491, 1493, 1498, 1502, 1509, 1510, 1512, 1513, 1618, 1640, 2942, 2979, 3016, 3020, 3027, 3032, 3035, 3036, 3037, 3039, 3041, 3055, 3067, 3068, 3072, 3080, 3087, 3090, 3090, 3092, 3108, 3168, 3183, 3198, 3211, 3532
Zero-point energy: 11.245 eV
Entropy at 298.15 K (vibrations below 60 cm^-1 counted as 60): 562.6 J/(mol K)
Rotational constants (GHz): 0.419, 0.290, 0.215

46
c1ccc(C[C@@H]2CCCCC[C@H]3OCCCN[C@H]23)nc1
H -2.9678 -1.7072 1.5186
C -3.2020 0.4133 1.1055
C 0.7839 -0.4444 -0.7114
H -0.5407 0.7711 0.4419
C -0.4552 -1.1234 1.4143
C 1.8751 -2.2763 1.8280
H -3.7009 -0.2990 -0.8721
N 1.5092 2.4532 -0.9166
H 1.6042 -0.0570 -0.1083
C 2.4849 -2.3508 -0.7020
H -1.8783 -1.5419 -0.6606
H 2.4307 -2.4739 2.7458
C -2.8731 0.2150 -0.3815
H -0.7319 -2.1559 1.1501
C 1.0675 -1.9141 -1.0596
C 2.9106 -2.0073 0.7285
H 0.5935 -1.2715 3.2113
C 0.7492 0.4163 -1.9764
H 1.3704 -0.1795 2.0921
C 0.8776 -1.1523 2.1660
H 0.3663 -2.5701 -0.5410
H 3.1974 -1.8956 -1.3948
H -4.2792 0.5652 1.2106
O -1.4029 -0.6572 2.3693
N -1.6724 -0.5526 -0.6869
C -0.4878 -0.2752 0.1259
H 3.8086 -2.5871 0.9508
C 0.2860 4.5194 -1.0285
H -0.0561 0.0718 -2.6239
H 2.5623 -3.4312 -0.8473
C 0.5666 1.8754 -1.6746
H -1.5433 4.4815 -2.1616
H 0.8925 -2.0853 -2.1239
H 2.1407 4.1770 0.0026
H -3.3172 -0.7080 2.9332
H 1.6975 0.2841 -2.5037
H 0.2214 5.5594 -0.7447
C -2.7652 -0.7386 1.9950
H -2.7905 1.1951 -0.8563
C 1.3602 3.7436 -0.6102
H -2.7195 1.3129 1.4905
H 3.2168 -0.9607 0.7895
H -1.2822 2.0654 -2.7427
H 1.3271 -3.1991 1.6115
C -0.6886 3.9184 -1.8132
C -0.5454 2.5773 -2.1393